**Calculated torsional energies of C[S@@](=O)/C=C/Cl (gas phase, the rest relaxed at each angle, atoms numbered as in the SMILES, hydrogens last, ±0.4 kJ/mol)**

{"c1_s2_c4_c5_angle_degrees": 0, "relative_energy_kj_per_mol": 18}
{"c1_s2_c4_c5_angle_degrees": 30, "relative_energy_kj_per_mol": 18}
{"c1_s2_c4_c5_angle_degrees": 60, "relative_energy_kj_per_mol": 19}
{"c1_s2_c4_c5_angle_degrees": 90, "relative_energy_kj_per_mol": 12}
{"c1_s2_c4_c5_angle_degrees": 120, "relative_energy_kj_per_mol": 7}
{"c1_s2_c4_c5_angle_degrees": 150, "relative_energy_kj_per_mol": 10}
{"c1_s2_c4_c5_angle_degrees": 180, "relative_energy_kj_per_mol": 17}
{"c1_s2_c4_c5_angle_degrees": 210, "relative_energy_kj_per_mol": 9}
{"c1_s2_c4_c5_angle_degrees": 240, "relative_energy_kj_per_mol": 0}
{"c1_s2_c4_c5_angle_degrees": 270, "relative_energy_kj_per_mol": 6}
{"c1_s2_c4_c5_angle_degrees": 300, "relative_energy_kj_per_mol": 19}
{"c1_s2_c4_c5_angle_degrees": 330, "relative_energy_kj_per_mol": 22}